Calculated electron affinities of radicals (gas phase, 298.15 K, ±1.9 kJ/mol)

| radical | anion | electron affinity (kJ/mol) |
| --- | --- | --- |
| [O]Cc1nc(Br)c[nH]1 | [O-]Cc1nc(Br)c[nH]1 | 272 |
| OCC1=NC(Br)=C[N]1 | OCc1nc(Br)c[n-]1 | 302 |